Enthalpies of homolysis (computed, gas phase, 298.15 K, ±0.4 kcal/mol):

**C#CCCOC**

bond: radicals formed, enthalpy of homolysis (kcal/mol)
C-C: C#C[CH2] + [CH2]OC, 75.8
C-O: C#CCC[O] + [CH3], 83.7
C-O: C#CC[CH2] + C[O], 86.7
C-H: C#C[CH]COC + [H], 90.4
C-H: C#CC[CH]OC + [H], 96.0
C-H: C#CCCO[CH2] + [H], 96.5
C-C: [C]#C + [CH2]COC, 125.8
C-H: [C]#CCCOC + [H], 133.3

**C#CCCSC**

C-C: C#C[CH2] + [CH2]SC, 70.6
C-S: C#CC[CH2] + C[S], 73.4
C-S: C#CCC[S] + [CH3], 73.5
C-H: C#C[CH]CSC + [H], 87.6
C-H: C#CCCS[CH2] + [H], 93.4
C-H: C#CC[CH]SC + [H], 93.9
C-C: [C]#C + [CH2]CSC, 123.9
C-H: [C]#CCCSC + [H], 133.3

**C=C(C)CCBr**

C-Br: [CH2]CC(=C)C + [Br], 71.1
C-C: [CH2]C(=C)C + [CH2]Br, 76.4
C-H: C=C(C)[CH]CBr + [H], 84.8
C-H: [CH2]C(=C)CCBr + [H], 88.3
C-C: C=[C]C + [CH2]CBr, 96.0
C-H: C=C(C)C[CH]Br + [H], 98.7
C-C: C=[C]CCBr + [CH3], 99.5
C-H: [CH]=C(C)CCBr + [H], 111.5

**C=C(C)CCC(=O)O**

C-C: [CH2]C(=C)C + [CH2]C(=O)O, 73.0
C-H: C=C(C)[CH]CC(=O)O + [H], 87.0
C-H: [CH2]C(=C)CCC(=O)O + [H], 88.8
C-C: [CH2]CC(=C)C + O=[C]O, 93.2
C-H: C=C(C)C[CH]C(=O)O + [H], 94.6
C-C: C=[C]C + [CH2]CC(=O)O, 98.4
C-C: C=[C]CCC(=O)O + [CH3], 99.6
C-O: C=C(C)CC[C]=O + [OH], 109.5
O-H: C=C(C)CCC([O])=O + [H], 109.6
C-H: [CH]=C(C)CCC(=O)O + [H], 111.5